Computed electron affinities of radicals (isolated molecules, 298.15 K, from a machine-learned potential, ±1.8 kJ/mol):

radical,anion,electron affinity (kJ/mol)
[NH]CNC[N+](=O)[O-],[NH-]CNC[N+](=O)[O-],153.9